Tautomeric equilibria (computed, isolated molecules, 298.15 K, ±2 kJ/mol):

tautomer A,tautomer B,ΔH (A to B) (kJ/mol),ΔG (A to B) (kJ/mol)
N#CC1SCCCSCC1(Cc1nncn1C=O)C(Cl)=NO,N#CC1SCCCSCC1(Cc1nncn1C=O)C(Cl)N=O,76.8,77.8
O=C(NCO)OCCc1ccccc1,OCN=C(O)OCCc1ccccc1,78.8,82.4
CC(=O)NC1CC(=O)N(C)C1,C=C(O)NC1C=C(O)N(C)C1,215.8,221.2
CC(=O)NC1CC(=O)N(C)C1,CC(=O)NC1C=C(O)N(C)C1,108.6,109.7
CC(=O)NC1CC(=O)N(C)C1,C=C(O)NC1CC(=O)N(C)C1,106.0,109.3
CC(=O)NC1CC(=O)N(C)C1,CC(O)=NC1C=C(O)N(C)C1,162.2,170.8